# Geometry of CS(=O)(=O)c1nc(N)c[nH]1, C4H7N3O2S, computed (gas phase, Å, at the energy minimum)

17
C4H7N3O2S
C -1.769 0.798 -1.901
S -0.022 0.586 -1.915
O 0.288 -0.476 -2.817
O 0.614 1.867 -2.050
C 0.326 0.093 -0.271
N -0.141 -0.971 0.351
C 0.430 -0.926 1.589
N 0.103 -1.879 2.548
C 1.248 0.179 1.708
N 1.159 0.820 0.497
H -2.220 -0.148 -1.616
H -2.025 1.589 -1.203
H -2.046 1.069 -2.917
H 0.862 -2.106 3.169
H -0.269 -2.711 2.118
H 1.852 0.548 2.515
H 1.612 1.666 0.197

Rotational constants (GHz): 2.701, 0.763, 0.684